Effects of one substituent (computed, isolated molecules, 298.15 K, from a machine-learned potential, ±0.02 eV):

Bond dissociation enthalpy

| substituent | molecule | product | bond dissociation enthalpy (eV) |
| --- | --- | --- | --- |
| trimethylsilyl | C[Si](C)(C)C(=N)CS | C[Si](C)(C)C(=[N])CS + [H] | 3.646 |
| H | N=CCS | [N]=CCS + [H] | 3.937 |
| 2-thienyl | N=C(CS)c1cccs1 | [N]=C(CS)c1cccs1 + [H] | 4.012 |
| cyclopropyl | N=C(CS)C1CC1 | [N]=C(CS)C1CC1 + [H] | 4.029 |
| difluoromethyl | N=C(CS)C(F)F | [N]=C(CS)C(F)F + [H] | 4.136 |
| methoxy | COC(=N)CS | COC(=[N])CS + [H] | 4.318 |
| hydroxy | N=C(O)CS | [N]=C(O)CS + [H] | 4.347 |

| substituent | molecule | product | bond dissociation enthalpy (eV) |
| --- | --- | --- | --- |
| 4-methoxyphenyl | COc1ccc(CC(Cl)C(F)F)cc1 | [CH2]c1ccc(OC)cc1 + FC(F)[CH]Cl | 3.364 |
| methylthio | CSCC(Cl)C(F)F | [CH2]SC + FC(F)[CH]Cl | 3.505 |
| formyl | O=CCC(Cl)C(F)F | [CH2]C=O + FC(F)[CH]Cl | 3.558 |
| mercapto | FC(F)C(Cl)CS | FC(F)[CH]Cl + [CH2]S | 3.606 |
| ethyl | CCCC(Cl)C(F)F | [CH2]CC + FC(F)[CH]Cl | 3.902 |
| H | CC(Cl)C(F)F | [CH3] + FC(F)[CH]Cl | 3.927 |

Exchange of chlorine for hydroxyl with O

| substituent | molecule | product | reaction enthalpy (eV) |
| --- | --- | --- | --- |
| fluoromethyl | FCC(Cl)CCC(F)(F)F | OC(CF)CCC(F)(F)F + Cl | 0.134 |
| allyl | C=CCC(Cl)CCC(F)(F)F | C=CCC(O)CCC(F)(F)F + Cl | 0.176 |
| methyl | CC(Cl)CCC(F)(F)F | CC(O)CCC(F)(F)F + Cl | 0.209 |
| carboxymethyl | O=C(O)CC(Cl)CCC(F)(F)F | O=C(O)CC(O)CCC(F)(F)F + Cl | 0.220 |
| H | FC(F)(F)CCCCl | OCCCC(F)(F)F + Cl | 0.247 |
| dihydroxyboryl | OB(O)C(Cl)CCC(F)(F)F | OB(O)C(O)CCC(F)(F)F + Cl | 0.280 |